Conformers of Cc1cccc(C(=O)OCc2ccccc2)c1, computed (gas phase, atoms numbered as in the SMILES, hydrogens last, from a machine-learned potential, ±0.4 kJ/mol)

conformer  shape                                                                            ΔE (kJ/mol)
1          C5-C6-C7-O8 -175°; C6-C7-O9-C10 -176°; C7-O9-C10-C11 86°; O9-C10-C11-C12 82°     0.0
2          C5-C6-C7-O8 178°; C6-C7-O9-C10 177°; C7-O9-C10-C11 -86°; O9-C10-C11-C12 95°      0.0
3          C5-C6-C7-O8 2°; C6-C7-O9-C10 -178°; C7-O9-C10-C11 89°; O9-C10-C11-C12 88°        0.2
4          C5-C6-C7-O8 -180°; C6-C7-O9-C10 -180°; C7-O9-C10-C11 -180°; O9-C10-C11-C12 -90°  1.5
5          C5-C6-C7-O8 -1°; C6-C7-O9-C10 180°; C7-O9-C10-C11 -179°; O9-C10-C11-C12 94°      1.7